Bond dissociation enthalpy by substituent, computed (gas phase, 298.15 K, from a machine-learned potential, ±3 kJ/mol)

| substituent | molecule | product | bond dissociation enthalpy (kJ/mol) |
| --- | --- | --- | --- |
| trifluoromethyl | OCC(CCc1ccccc1)C(F)(F)F | OC[CH]C(F)(F)F + [CH2]Cc1ccccc1 | 386 |
| methyl | CC(CO)CCc1ccccc1 | C[CH]CO + [CH2]Cc1ccccc1 | 371 |
| H | OCCCCc1ccccc1 | [CH2]CO + [CH2]Cc1ccccc1 | 376 |
| hydroxymethyl | OCC(CO)CCc1ccccc1 | OC[CH]CO + [CH2]Cc1ccccc1 | 377 |
| trimethylsilyl | C[Si](C)(C)C(CO)CCc1ccccc1 | C[Si](C)(C)[CH]CO + [CH2]Cc1ccccc1 | 359 |
| chloro | OCC(Cl)CCc1ccccc1 | OC[CH]Cl + [CH2]Cc1ccccc1 | 383 |
| hydroxy | OCC(O)CCc1ccccc1 | O[CH]CO + [CH2]Cc1ccccc1 | 365 |
| cyanomethyl | N#CCC(CO)CCc1ccccc1 | N#CC[CH]CO + [CH2]Cc1ccccc1 | 383 |